## Computed conformers of CC(C)(C)[C@]1(F)S[C@H](O)[C@H]2CC[C@@H](CO)C[C@]2(C)[C@@H]1[N+](=O)[O-] (gas phase, atoms numbered as in the SMILES, hydrogens last, ±0.4 kJ/mol)

| conformer | shape | relative energy (kJ/mol) |
| --- | --- | --- |
| 1 | C1-C2-C5-F6 57°; S7-C8-O9-H33 -64°; C12-C13-C14-O15 -77°; C13-C14-O15-H42 172°; C17-C19-N20-O21 -65°; C2 on C5 equatorial; F6 on C5 axial; O9 on C8 equatorial; C11 on C10 equatorial; C16 on C17 equatorial; C18 on C17 axial; N20 on C19 axial; C8 on C10 equatorial; C14 on C13 axial; C18 on C17 axial; C19 on C17 equatorial | 0.00 |
| 2 | C1-C2-C5-F6 -61°; S7-C8-O9-H33 -64°; C12-C13-C14-O15 -71°; C13-C14-O15-H42 -63°; C17-C19-N20-O21 -65°; C2 on C5 equatorial; F6 on C5 axial; O9 on C8 equatorial; C11 on C10 equatorial; C16 on C17 equatorial; C18 on C17 axial; N20 on C19 axial; C8 on C10 equatorial; C14 on C13 axial; C18 on C17 axial; C19 on C17 equatorial | 0.42 |
| 3 | C1-C2-C5-F6 175°; S7-C8-O9-H33 66°; C12-C13-C14-O15 -78°; C13-C14-O15-H42 172°; C17-C19-N20-O21 -65°; C2 on C5 equatorial; F6 on C5 axial; O9 on C8 equatorial; C11 on C10 equatorial; C16 on C17 equatorial; C18 on C17 axial; N20 on C19 axial; C8 on C10 equatorial; C14 on C13 axial; C18 on C17 axial; C19 on C17 equatorial | 3.00 |
| 4 | C1-C2-C5-F6 -62°; S7-C8-O9-H33 -65°; C12-C13-C14-O15 -62°; C13-C14-O15-H42 -69°; C17-C19-N20-O21 118° | 7.32 |
| 5 | C1-C2-C5-F6 173°; S7-C8-O9-H33 66°; C12-C13-C14-O15 -63°; C13-C14-O15-H42 -177°; C17-C19-N20-O21 -59° | 9.44 |